Computed enthalpies of isomers of C6H5F2NO2 (gas phase, 298.15 K, machine-learned potential, ±0.2 kcal/mol)

{"isomer": "N#CC(=O)/C=C/[C@@H](O)C(F)F", "delta_h_relative_to_the_lowest_isomer_listed_kcal_per_mol": 0.0}
{"isomer": "N#CC(=O)/C=C\\[C@@H](O)C(F)F", "delta_h_relative_to_the_lowest_isomer_listed_kcal_per_mol": 3.4}